# Bond lengths and angles (computed, gas phase, atoms numbered as in the SMILES, hydrogens last)

## NN[C@@H]1C[C@@H](Br)NN1

| bond | length (Å) |
| --- | --- |
| N1-N2 | 1.431 |
| N2-C3 | 1.450 |
| C3-C4 | 1.534 |
| C4-C5 | 1.518 |
| C5-Br6 | 1.974 |
| C5-N7 | 1.442 |
| N7-N8 | 1.433 |
| N8-C3 | 1.483 |

| angle | value (degrees) |
| --- | --- |
| N1-N2-C3 | 109.2 |
| N2-C3-C4 | 110.9 |
| N2-C3-N8 | 112.7 |
| C4-C3-N8 | 105.7 |
| C3-C4-C5 | 103.4 |
| C4-C5-Br6 | 109.9 |
| C4-C5-N7 | 106.1 |
| Br6-C5-N7 | 108.7 |
| C5-N7-N8 | 106.2 |
| N7-N8-C3 | 108.4 |

## NN[C@@H]1C[C@H](Br)NN1

| bond | length (Å) |
| --- | --- |
| N1-N2 | 1.425 |
| N2-C3 | 1.437 |
| C3-C4 | 1.547 |
| C4-C5 | 1.521 |
| C5-Br6 | 2.049 |
| C5-N7 | 1.405 |
| N7-N8 | 1.431 |
| N8-C3 | 1.487 |

| angle | value (degrees) |
| --- | --- |
| N1-N2-C3 | 117.4 |
| N2-C3-C4 | 114.0 |
| N2-C3-N8 | 114.3 |
| C4-C3-N8 | 105.5 |
| C3-C4-C5 | 103.0 |
| C4-C5-Br6 | 108.8 |
| C4-C5-N7 | 103.1 |
| Br6-C5-N7 | 111.9 |
| C5-N7-N8 | 107.9 |
| N7-N8-C3 | 101.1 |